# Bond lengths and angles of O=C(c1ccc(Cl)cc1)C1CCCC1 (calculated, gas phase, atoms numbered as in the SMILES, hydrogens last)

bond     length (Å)
O1=C2    1.215
C2-C3    1.498
C3:C4    1.397
C4:C5    1.385
C5:C6    1.391
C6-Cl7   1.729
C6:C8    1.388
C8:C9    1.390
C2-C10   1.516
C10-C11  1.563
C11-C12  1.533
C12-C13  1.525
C13-C14  1.526
C9:C3    1.395
C14-C10  1.536

angle       value (degrees)
O1-C2-C3    119.8
O1-C2-C10   121.7
C3-C2-C10   118.4
C2-C3-C4    118.1
C2-C3-C9    122.8
C4-C3-C9    119.1
C3-C4-C5    120.8
C4-C5-C6    119.0
C5-C6-Cl7   119.4
C5-C6-C8    121.3
Cl7-C6-C8   119.3
C6-C8-C9    119.1
C8-C9-C3    120.7
C2-C10-C11  109.2